## Conformers (calculated, isolated molecules, atoms numbered as in the SMILES, hydrogens last, from a machine-learned potential, ±0.4 kJ/mol)

### O=C(O[C@@H]1CCC[C@@H]2CCCC[C@@H]2[C@@H]1S)c1ccnnc1

conformer  shape                                                                                                                relative energy (kJ/mol)
1          O1-C2-O3-C4 -1°; C2-O3-C4-C5 -151°; C13-C14-S15-H40 174°; O1-C2-C16-C17 179°; C7 on C8 equatorial; C14 on C13 axial  0.0
2          O1-C2-O3-C4 0°; C2-O3-C4-C5 -74°; C13-C14-S15-H40 -76°; O1-C2-C16-C17 3°; C7 on C8 axial; C14 on C13 equatorial      2.2
3          O1-C2-O3-C4 2°; C2-O3-C4-C5 -156°; C13-C14-S15-H40 -67°; O1-C2-C16-C17 6°; C7 on C8 equatorial; C14 on C13 axial     5.7
4          O1-C2-O3-C4 2°; C2-O3-C4-C5 -157°; C13-C14-S15-H40 87°; O1-C2-C16-C17 -172°; C7 on C8 equatorial; C14 on C13 axial   6.5
5          O1-C2-O3-C4 0°; C2-O3-C4-C5 -151°; C13-C14-S15-H40 154°; O1-C2-C16-C17 3°                                            7.5

### O=C(O[C@@H]1CCC[C@@H]2CCCC[C@H]2[C@@H]1S)c1ccnnc1

conformer  shape                                                                                                                     relative energy (kJ/mol)
1          O1-C2-O3-C4 0°; C2-O3-C4-C5 -151°; C13-C14-S15-H40 166°; O1-C2-C16-C17 -180°; C7 on C8 equatorial; C14 on C13 equatorial  0.0
2          O1-C2-O3-C4 1°; C2-O3-C4-C5 -84°; C13-C14-S15-H40 -65°; O1-C2-C16-C17 -2°; C7 on C8 equatorial; C14 on C13 equatorial     1.3
3          O1-C2-O3-C4 1°; C2-O3-C4-C5 -155°; C13-C14-S15-H40 -58°; O1-C2-C16-C17 4°; C7 on C8 equatorial; C14 on C13 equatorial     2.0
4          O1-C2-O3-C4 1°; C2-O3-C4-C5 -81°; C13-C14-S15-H40 -67°; O1-C2-C16-C17 -177°; C7 on C8 equatorial; C14 on C13 equatorial   3.1

### O=C(O[C@@H]1CCC[C@@H]2CCCC[C@@H]2S1)[C@@H]1C[C@H]2CCCC[C@@H]21

conformer  shape                                                   relative energy (kJ/mol)
1          O1-C2-O3-C4 4°; C2-O3-C4-C5 -149°; O1-C2-C15-C16 14°    0.0
2          O1-C2-O3-C4 -2°; C2-O3-C4-C5 -80°; O1-C2-C15-C16 84°    11.1
3          O1-C2-O3-C4 -1°; C2-O3-C4-C5 -83°; O1-C2-C15-C16 -150°  12.7

### O=C(O[C@@H]1CCC[C@@H]2CCCC[C@@H]2S1)[C@@H]1C[C@H]2CCCC[C@H]21

conformer  shape                                                  relative energy (kJ/mol)
1          O1-C2-O3-C4 10°; C2-O3-C4-C5 -152°; O1-C2-C15-C16 9°   0.0
2          O1-C2-O3-C4 0°; C2-O3-C4-C5 -86°; O1-C2-C15-C16 -139°  6.7
3          O1-C2-O3-C4 5°; C2-O3-C4-C5 -148°; O1-C2-C15-C16 164°  6.9
4          O1-C2-O3-C4 6°; C2-O3-C4-C5 -149°; O1-C2-C15-C16 124°  9.0
5          O1-C2-O3-C4 2°; C2-O3-C4-C5 -91°; O1-C2-C15-C16 -119°  14.4